## Bonds broken and formed (calculated, gas phase, 298.15 K, bond dissociation enthalpies in kJ/mol, ±2 kJ/mol)

CN(C)CC(N)O + CCl → CN(C)CC(C)(N)O + Cl: ΔH -44 kJ/mol
  broken: C-H in CN(C)CC(N)O 388, C-Cl in CCl 350
  formed: C-C in CN(C)CC(C)(N)O 351, H-Cl in Cl 431

COC(=N)CN(C)C + C → CCN(C)C + COC=N: ΔH 37 kJ/mol
  broken: C-C in COC(=N)CN(C)C 364, C-H in C 438
  formed: C-C in CCN(C)C 340, C-H in COC=N 425

COC(=O)CC(F)F + C → COC(=O)CC(C)F + F: ΔH -15 kJ/mol
  broken: C-F in COC(=O)CC(F)F 507, C-H in C 438
  formed: C-C in COC(=O)CC(C)F 390, F-H in F 570

CCCC(=NC)OC + S → CS + CCC(=NC)OC: ΔH 20 kJ/mol
  broken: C-C in CCCC(=NC)OC 377, S-H in S 380
  formed: C-S in CS 311, C-H in CCC(=NC)OC 426

O=CCCP(=O)(O)O + C → CC=O + CCP(=O)(O)O: ΔH 21 kJ/mol
  broken: C-C in O=CCCP(=O)(O)O 360, C-H in C 438
  formed: C-C in CC=O 353, C-H in CCP(=O)(O)O 424